## Interaction energies (calculated, gas phase, molecules kept rigid in the shapes that they have in contact, zero with the same shapes far apart, ±0.004 eV)

### Br/C=C/CBr and formaldehyde (C=O), Br···C

| distance (Å) | energy (eV) |
| --- | --- |
| 3.44 | -0.128 |
| 3.64 | -0.194 |
| 3.84 | -0.209 |
| 4.04 | -0.200 |
| 4.24 | -0.181 |
| 4.54 | -0.148 |
| 4.84 | -0.118 |
| 5.34 | -0.080 |
| 5.84 | -0.054 |
| 6.84 | -0.026 |
| 7.84 | -0.013 |
| 9.84 | -0.005 |

### C#C/C=C/C=C and hydrogen bromide (Br), C···Br

| distance (Å) | energy (eV) |
| --- | --- |
| 3.37 | -0.079 |
| 3.57 | -0.149 |
| 3.77 | -0.165 |
| 3.97 | -0.156 |
| 4.17 | -0.137 |
| 4.47 | -0.105 |
| 4.77 | -0.078 |
| 5.27 | -0.047 |
| 5.77 | -0.029 |
| 6.77 | -0.012 |
| 7.77 | -0.006 |
| 9.77 | -0.002 |

### c1cnc[nH]1 and acetamide (CC(N)=O), H···O

| distance (Å) | energy (eV) |
| --- | --- |
| 1.49 | -0.183 |
| 1.69 | -0.393 |
| 1.89 | -0.439 |
| 2.09 | -0.414 |
| 2.29 | -0.362 |
| 2.59 | -0.280 |
| 2.89 | -0.210 |
| 3.39 | -0.130 |
| 3.89 | -0.084 |
| 4.89 | -0.040 |
| 5.89 | -0.022 |
| 7.89 | -0.009 |

### CN(C)CO and benzene (c1ccccc1), H···C

| distance (Å) | energy (eV) |
| --- | --- |
| 2.10 | -0.105 |
| 2.30 | -0.174 |
| 2.50 | -0.189 |
| 2.70 | -0.180 |
| 2.90 | -0.160 |
| 3.20 | -0.127 |
| 3.50 | -0.097 |
| 4.00 | -0.060 |
| 4.50 | -0.038 |
| 5.50 | -0.015 |
| 6.50 | -0.007 |
| 8.50 | -0.002 |

### CCC(C)CC and dimethyl ether (COC), C···C

| distance (Å) | energy (eV) |
| --- | --- |
| 3.34 | -0.040 |
| 3.54 | -0.097 |
| 3.74 | -0.110 |
| 3.94 | -0.103 |
| 4.14 | -0.089 |
| 4.44 | -0.066 |
| 4.74 | -0.048 |
| 5.24 | -0.027 |
| 5.74 | -0.016 |
| 6.74 | -0.006 |
| 7.74 | -0.003 |
| 9.74 | -0.001 |

### CC([SiH3])=S and fluoromethane (CF), Si···F

| distance (Å) | energy (eV) |
| --- | --- |
| 2.67 | -0.098 |
| 2.87 | -0.159 |
| 3.07 | -0.173 |
| 3.27 | -0.165 |
| 3.47 | -0.147 |
| 3.77 | -0.118 |
| 4.07 | -0.091 |
| 4.57 | -0.059 |
| 5.07 | -0.039 |
| 6.07 | -0.019 |
| 7.07 | -0.011 |
| 9.07 | -0.004 |